**Conformers (calculated, gas phase, atoms numbered as in the SMILES, hydrogens last, ±0.1 kcal/mol)**

C[C@@H]1CCCCC[C@@H]1O[C@H]1C[C@@H]2SC[C@@H](NCN)[C@@]2(C(F)F)CN1

conformer: shape, relative energy (kcal/mol)
- 1: C7-C8-O9-C10 72°; C8-O9-C10-C11 82°; C14-C15-N16-C17 -99°; C15-N16-C17-N18 61°; N16-C17-N18-H50 -61°; O9 on C10 axial; S13 on C12 equatorial; C15 on C19 equatorial; C20 on C19 axial, 0.00
- 2: C7-C8-O9-C10 113°; C8-O9-C10-C11 171°; C14-C15-N16-C17 -80°; C15-N16-C17-N18 176°; N16-C17-N18-H50 67°; O9 on C10 axial; S13 on C12 equatorial; C15 on C19 equatorial; C20 on C19 axial, 0.51
- 3: C7-C8-O9-C10 114°; C8-O9-C10-C11 171°; C14-C15-N16-C17 -135°; C15-N16-C17-N18 73°; N16-C17-N18-H50 164°; O9 on C10 axial; S13 on C12 equatorial; C15 on C19 equatorial; C20 on C19 axial, 1.42
- 4: C7-C8-O9-C10 111°; C8-O9-C10-C11 167°; C14-C15-N16-C17 -101°; C15-N16-C17-N18 56°; N16-C17-N18-H50 81°, 4.23
- 5: C7-C8-O9-C10 68°; C8-O9-C10-C11 135°; C14-C15-N16-C17 50°; C15-N16-C17-N18 -164°; N16-C17-N18-H50 68°; O9 on C10 axial; S13 on C12 equatorial; C15 on C19 equatorial; C20 on C19 axial, 4.73

C[C@@H]1CCCCC[C@@H]1O[C@H]1C[C@@H]2SC[C@H](NCN)[C@]2(C(F)F)CN1

- 1: C7-C8-O9-C10 112°; C8-O9-C10-C11 171°; C14-C15-N16-C17 64°; C15-N16-C17-N18 57°; N16-C17-N18-H50 56°; O9 on C10 equatorial; S13 on C12 axial; C15 on C19 equatorial; C20 on C19 axial, 0.00
- 2: C7-C8-O9-C10 117°; C8-O9-C10-C11 161°; C14-C15-N16-C17 60°; C15-N16-C17-N18 61°; N16-C17-N18-H50 -78°, 0.82
- 3: C7-C8-O9-C10 159°; C8-O9-C10-C11 125°; C14-C15-N16-C17 67°; C15-N16-C17-N18 169°; N16-C17-N18-H50 70°; O9 on C10 equatorial; S13 on C12 axial; C15 on C19 equatorial; C20 on C19 axial, 1.27
- 4: C7-C8-O9-C10 84°; C8-O9-C10-C11 87°; C14-C15-N16-C17 58°; C15-N16-C17-N18 56°; N16-C17-N18-H50 57°; O9 on C10 equatorial; S13 on C12 axial; C15 on C19 equatorial; C20 on C19 axial, 2.97
- 5: C7-C8-O9-C10 71°; C8-O9-C10-C11 143°; C14-C15-N16-C17 80°; C15-N16-C17-N18 177°; N16-C17-N18-H50 68°, 3.15

C[C@@H]1CCCCC[C@@H]1[Si@@](C)(COCC(C)(C)C)CS(C)(=O)=O

- 1: C7-C8-Si9-C10 -175°; C8-Si9-C11-O12 169°; Si9-C11-O12-C13 178°; C11-O12-C13-C14 -177°; O12-C13-C14-C15 61°, 0.00
- 2: C7-C8-Si9-C10 39°; C8-Si9-C11-O12 170°; Si9-C11-O12-C13 173°; C11-O12-C13-C14 179°; O12-C13-C14-C15 -62°, 0.25
- 3: C7-C8-Si9-C10 -71°; C8-Si9-C11-O12 163°; Si9-C11-O12-C13 -170°; C11-O12-C13-C14 175°; O12-C13-C14-C15 -61°, 0.61
- 4: C7-C8-Si9-C10 -39°; C8-Si9-C11-O12 88°; Si9-C11-O12-C13 -72°; C11-O12-C13-C14 -176°; O12-C13-C14-C15 -60°, 1.28
- 5: C7-C8-Si9-C10 43°; C8-Si9-C11-O12 -37°; Si9-C11-O12-C13 -76°; C11-O12-C13-C14 -178°; O12-C13-C14-C15 -62°, 1.81

C[C@@H]1CCCCC[C@H]1[Si@@](C)(COCC(C)(C)C)CS(C)(=O)=O

- 1: C7-C8-Si9-C10 169°; C8-Si9-C11-O12 169°; Si9-C11-O12-C13 174°; C11-O12-C13-C14 -180°; O12-C13-C14-C15 179°, 0.00
- 2: C7-C8-Si9-C10 -66°; C8-Si9-C11-O12 170°; Si9-C11-O12-C13 178°; C11-O12-C13-C14 -178°; O12-C13-C14-C15 -179°, 1.19
- 3: C7-C8-Si9-C10 -48°; C8-Si9-C11-O12 -163°; Si9-C11-O12-C13 -179°; C11-O12-C13-C14 -171°; O12-C13-C14-C15 -59°, 3.05
- 4: C7-C8-Si9-C10 -49°; C8-Si9-C11-O12 -50°; Si9-C11-O12-C13 -174°; C11-O12-C13-C14 -112°; O12-C13-C14-C15 -61°, 3.11
- 5: C7-C8-Si9-C10 -70°; C8-Si9-C11-O12 46°; Si9-C11-O12-C13 166°; C11-O12-C13-C14 179°; O12-C13-C14-C15 -60°, 3.86

C[C@@H]1CCCCC[C@H]1[Si@](C)(COCC(C)(C)C)CS(C)(=O)=O

- 1: C7-C8-Si9-C10 93°; C8-Si9-C11-O12 -169°; Si9-C11-O12-C13 173°; C11-O12-C13-C14 -176°; O12-C13-C14-C15 -60°, 0.00
- 2: C7-C8-Si9-C10 -21°; C8-Si9-C11-O12 -179°; Si9-C11-O12-C13 179°; C11-O12-C13-C14 178°; O12-C13-C14-C15 178°, 1.23
- 3: C7-C8-Si9-C10 171°; C8-Si9-C11-O12 62°; Si9-C11-O12-C13 -176°; C11-O12-C13-C14 -180°; O12-C13-C14-C15 -178°, 1.38
- 4: C7-C8-Si9-C10 178°; C8-Si9-C11-O12 -57°; Si9-C11-O12-C13 -180°; C11-O12-C13-C14 -176°; O12-C13-C14-C15 -59°, 2.46
- 5: C7-C8-Si9-C10 -151°; C8-Si9-C11-O12 -67°; Si9-C11-O12-C13 175°; C11-O12-C13-C14 104°; O12-C13-C14-C15 56°, 3.43

C[C@@H]1CCCCC[C@@H]2CCN[C@@H]3CNN[C@@]213

- 1: differs in other angles, 0.00
- 2: differs in other angles, 1.88
- 3: differs in other angles, 3.69
- 4: differs in other angles, 3.94
- 5: differs in other angles, 4.09